Geometry and vibrations, calculated (gas phase, Å, at the energy minimum):

**F[C@H]1CSCC[C@@H]2CS[C@@H]21, C7H11FS2**

Harmonic vibrations (cm^-1): 29, 98, 173, 187, 220, 256, 305, 331, 402, 418, 462, 503, 583, 687, 730, 761, 802, 831, 858, 904, 943, 957, 1013, 1031, 1047, 1065, 1100, 1113, 1161, 1169, 1188, 1230, 1241, 1253, 1273, 1302, 1322, 1327, 1354, 1361, 1398, 1413, 1464, 1470, 1491, 1500, 3023, 3037, 3047, 3052, 3069, 3069, 3077, 3087, 3100, 3113, 3133
Zero-point energy: 451.8 kJ/mol
Entropy at 298.15 K (vibrations below 60 cm^-1 counted as 60): 407.1 J/(mol K)
Rotational constants (GHz): 1.512, 0.811, 0.561

21
F[C@H]1CSCC[C@@H]2CS[C@@H]21
H -0.4435 1.7944 0.1049
S 1.5180 1.0541 -1.7788
H 0.2029 -2.0224 0.2965
C -0.2762 0.8683 -1.8275
C -1.1251 -0.2436 0.3171
H -2.7258 -0.3844 1.8665
H -1.9827 1.4287 -0.6493
H -1.7655 -0.9239 -0.2459
F 2.3784 -1.1981 1.3575
C 1.5043 -0.3945 0.6211
C 0.1413 -1.0336 0.7513
H -1.6178 0.9878 2.0863
H -0.5894 1.6515 -2.5176
H 3.1129 -0.2999 -0.7649
C -1.7060 -0.0363 1.7288
H 1.5351 0.6007 1.0655
H 1.7699 -1.2983 -1.3200
H -0.5339 -0.0884 -2.2871
S -0.4494 -1.1324 2.4821
C 2.0263 -0.3705 -0.8060
C -0.9739 1.0407 -0.4805

**F[C@H]1CSCCC[C@@H]1CCCc1cccc2ccccc12, C19H23FS**

Harmonic vibrations (cm^-1): 12, 26, 52, 64, 84, 109, 141, 166, 186, 191, 213, 248, 254, 288, 307, 316, 326, 365, 394, 421, 438, 440, 474, 476, 479, 498, 521, 543, 560, 590, 651, 690, 700, 743, 744, 788, 792, 803, 808, 823, 830, 858, 874, 879, 904, 917, 927, 933, 974, 987, 988, 999, 1013, 1022, 1030, 1042, 1059, 1075, 1093, 1100, 1115, 1122, 1140, 1160, 1164, 1179, 1184, 1192, 1210, 1231, 1241, 1248, 1261, 1273, 1289, 1291, 1295, 1304, 1334, 1346, 1368, 1370, 1384, 1388, 1390, 1398, 1401, 1410, 1418, 1430, 1466, 1473, 1474, 1484, 1490, 1496, 1496, 1503, 1504, 1552, 1627, 1638, 1670, 3017, 3027, 3029, 3035, 3038, 3045, 3047, 3050, 3061, 3070, 3071, 3077, 3085, 3104, 3111, 3133, 3168, 3173, 3176, 3187, 3196, 3202, 3213
Zero-point energy: 992.6 kJ/mol
Entropy at 298.15 K (vibrations below 60 cm^-1 counted as 60): 576.6 J/(mol K)
Rotational constants (GHz): 0.357, 0.265, 0.244

44
F[C@H]1CSCCC[C@@H]1CCCc1cccc2ccccc12
H -1.8056 -3.3143 -0.5141
H 2.0197 2.8141 1.1633
C 1.1837 0.8784 1.5315
C 0.5863 0.2809 2.6168
C 1.8933 0.0576 0.5994
H 0.0532 0.8986 3.3285
C 3.1814 -0.2220 -1.4428
H 3.6735 0.2090 -2.3032
C -1.2565 -0.4212 -2.6638
H 0.0351 3.8675 0.1965
C -2.6195 -0.0011 0.2166
C 2.5835 -2.1689 -0.1590
H 2.5555 1.6627 -0.6934
C 1.2897 -1.9178 1.9257
H -3.3342 -1.9603 0.6895
C -2.3734 -1.4853 0.4826
C -1.4296 0.7696 -0.3884
C 0.6417 -1.1151 2.8246
H -1.5958 2.1174 1.2760
F -0.7716 1.8353 -2.4448
C 1.0372 2.3626 1.3219
H -1.3708 -0.2291 -3.7300
H -2.8999 0.4633 1.1631
C 1.9252 -1.3507 0.7922
C 2.5513 0.5943 -0.5370
H 0.5716 2.5348 -0.7916
H 0.1619 -1.5445 3.6933
H 3.6865 -2.2553 -1.9801
H -0.6018 -2.0470 -0.6467
H -0.2103 -0.6729 -2.4754
H -1.7591 -1.5987 1.3796
H 2.5937 -3.2397 -0.0016
H -2.6277 1.1579 -2.1349
C 3.1925 -1.6207 -1.2581
H 1.3303 -2.9902 2.0663
H 0.6465 2.7902 2.2473
C -1.6760 -2.2404 -0.6450
C -1.6065 0.8443 -1.9050
C 0.1151 2.7791 0.1637
C -1.2909 2.1727 0.2274
H -0.5108 0.2179 -0.1823
H -3.4860 0.1018 -0.4400
S -2.2818 -1.8596 -2.3064
H -2.0006 2.8445 -0.2624

**F[C@H]1CSCS[C@H]1OC(F)(F)F, C5H6F4OS2**

Harmonic vibrations (cm^-1): 23, 59, 63, 137, 157, 221, 234, 258, 270, 321, 360, 456, 475, 548, 628, 639, 648, 676, 697, 732, 775, 815, 822, 876, 925, 956, 1059, 1090, 1117, 1174, 1190, 1220, 1240, 1269, 1281, 1295, 1328, 1346, 1394, 1413, 1436, 1459, 3039, 3045, 3048, 3061, 3121, 3132
Zero-point energy: 308.2 kJ/mol
Entropy at 298.15 K (vibrations below 60 cm^-1 counted as 60): 450.1 J/(mol K)
Rotational constants (GHz): 1.431, 0.432, 0.390

18
F[C@H]1CSCS[C@H]1OC(F)(F)F
C 0.8141 -0.5522 0.7316
H -0.7460 -0.9278 -2.2794
H 1.6348 0.1026 1.0387
F -0.7975 3.2744 2.0310
S -1.8426 -0.5204 -0.1754
C 1.3222 -1.5080 -0.3345
O -0.6471 1.2598 1.2828
H 2.1464 -2.0864 0.0782
C -0.4435 2.5541 0.9888
F 0.8440 2.8096 0.7119
S 0.1131 -2.7121 -0.9131
H 0.0464 0.8833 -0.6395
C -0.3096 0.3422 0.2399
C -1.1400 -1.5544 -1.4783
F 0.4061 -1.2484 1.8423
H -1.9624 -2.1444 -1.8767
H 1.7068 -0.9285 -1.1764
F -1.1452 2.9568 -0.0720